# Enthalpies of isomers, calculated (isolated molecules, 298.15 K)

## C11H14OS (±0.2 kcal/mol)

isomer: relative enthalpy (kcal/mol)
- COC/C=C/[C@@H]1C[C@@H]1c1cccs1: 0.0
- COC/C=C/[C@@H]1C[C@H]1c1cccs1: 0.9
- COC/C=C\[C@@H]1C[C@H]1c1cccs1: 1.7
- COC/C=C\[C@@H]1C[C@@H]1c1cccs1: 1.7

## C3H6FNO3 (±0.4 kcal/mol)

- N[C@@H](O)C(=O)OCF: 0.0
- O=[N+]([O-])C[C@@H](O)CF: 66.5
- O=[N+]([O-])OCCCF: 93.2

## C15H14N4O5 (±1 kcal/mol)

- CCOC(=O)N(C(=O)Nc1ccc(C(=O)O)cc1)c1cncnc1: 0.0
- C=Cc1cnc2c(c1)[C@@H](C(=O)OC(=O)O)[C@@H](Oc1cnn[nH]1)CC2: 58.0
- CCO/C(=N/c1ccc(C(=O)O)c(C(=O)OC)c1)c1nccnn1: 60.3
- NC(=O)c1ccc(CO)c(OC/N=N/c2cccc([N+](=O)[O-])c2)c1: 124.2

## C6H10O4 (±0.5 kcal/mol)

- COCC[C@@H](C=O)C(=O)O: 0.0
- O=C[C@@H](O)CC(=O)CCO: 4.7

## C14H26O3S2 (±0.3 kcal/mol)

- CCO[C@@]1(S[C@@]2(C(C)(C)C)CCCCO2)OCCS1: 0.0
- CCO[C@@]1(S[C@]2(C(C)(C)C)CCCCO2)OCCS1: 0.6

## C7H12N4O (±0.5 kcal/mol)

- Cc1ncn(C(=O)NC(C)C)n1: 0.0
- CC(=O)Nc1c[nH]c(N(C)C)n1: 9.7
- NCCN(CO)c1ncccn1: 19.9
- CC(=O)Nc1cc(N(C)C)n[nH]1: 23.8
- CC(=O)[C@@]1(N)N(C)CCN1C#N: 39.1
- CCc1ncnnc1N(C)CO: 47.2
- Cc1cnc(N(C)C)nc1NO: 47.2
- CO[C@@](N)(CN)c1ccnnc1: 52.6

## C7H9ClO (±0.19 kcal/mol)

- ClCC1=C[C@@H]([C@@H]2CO2)C1: 0.0
- ClCC1=C[C@@H]([C@H]2CO2)C1: 0.0

## C9H11BO3 (±0.2 kcal/mol)

- OB(O)[C@@H](O)/C=C/c1ccccc1: 0.0
- OB(O)[C@@H](O)/C=C\c1ccccc1: 1.3